Computed electron affinities of radicals (gas phase, 298.15 K, ±0.03 eV)

| radical | anion | electron affinity (eV) |
| --- | --- | --- |
| [CH2]S(=O)(=O)CC(=O)c1conn1 | [CH2-]S(=O)(=O)CC(=O)c1conn1 | 2.880 |
| CS(=O)(=O)[CH]C(=O)c1conn1 | CS(=O)(=O)[CH-]C(=O)c1conn1 | 3.640 |
| COC(=O)c1ccc(C([NH])=O)nc1 | COC(=O)c1ccc(C([NH-])=O)nc1 | 3.152 |
| N[CH]C(=O)NC[N+](=O)[O-] | N[CH-]C(=O)NC[N+](=O)[O-] | 1.401 |
| NCC(=O)[N]C[N+](=O)[O-] | NCC(=O)[N-]C[N+](=O)[O-] | 3.612 |
| [NH]S(=O)(=O)C(Oc1cccc(F)c1)C(O)OB(O)n1ncnn1 | [NH-]S(=O)(=O)C(Oc1cccc(F)c1)C(O)OB(O)n1ncnn1 | 4.273 |
| NS(=O)(=O)[C](Oc1cccc(F)c1)C(O)OB(O)n1ncnn1 | NS(=O)(=O)[C-](Oc1cccc(F)c1)C(O)OB(O)n1ncnn1 | 2.923 |
| NS(=O)(=O)C(Oc1cccc(F)c1)C([O])OB(O)n1ncnn1 | NS(=O)(=O)C(Oc1cccc(F)c1)C([O-])OB(O)n1ncnn1 | 4.075 |
| NS(=O)(=O)C(Oc1cccc(F)c1)C(O)OB([O])n1ncnn1 | NS(=O)(=O)C(Oc1cccc(F)c1)C(O)OB([O-])n1ncnn1 | 5.259 |
| [C]#CCNC(C(=O)O)c1ccc(C#N)cc1 | [C-]#CCNC(C(=O)O)c1ccc(C#N)cc1 | 3.849 |
| C#CCN[C](C(=O)O)c1ccc(C#N)cc1 | C#CCN[C-](C(=O)O)c1ccc(C#N)cc1 | 2.418 |